## Reaction thermochemistry (computed, isolated molecules, 298.15 K, machine-learned potential, ±3 kJ/mol)

reaction: type; heat of reaction (kJ/mol)
- C[Si](C)(C)c1cn[nH]n1 + nitric acid, O[N+](=O)[O-] -> C[Si](C)(C)c1n[nH]nc1[N+](=O)[O-] + water, O: nitration of the aromatic ring with nitric acid; -108.5
- C[Si](C)(C)c1cn[nH]n1 + chlorine, ClCl -> C[Si](C)(C)c1n[nH]nc1Cl + hydrogen chloride, Cl: chlorination of the aromatic ring; -115.1
- C[Si](C)(C)c1cn[nH]n1 + chlorine, ClCl -> C[Si](C)(CCl)c1cn[nH]n1 + hydrogen chloride, Cl: chlorination of a saturated carbon; -108.3